# Calculated reaction enthalpies from bond strengths (gas phase, 298.15 K, bond dissociation enthalpies in kcal/mol, from a machine-learned potential, ±0.5 kcal/mol)

CSCNC(=O)NCC(=O)O + water (O) → CSCO + NC(=O)NCC(=O)O: ΔH 7.4 kcal/mol
  broken: C-N in CSCNC(=O)NCC(=O)O 85.3, O-H in water (O) 118.6
  formed: C-O in CSCO 88.1, N-H in NC(=O)NCC(=O)O 108.4